## Bond strengths of C#CC1C=C1C(F)(F)F, calculated (gas phase, 298.15 K, ±0.02 eV)

bond: radicals formed | bond dissociation enthalpy (eV)
C-H: C#C[C]1C=C1C(F)(F)F + hydrogen atom, [H] | 4.151
C-C: C#CC1[C]=C1 + F[C](F)F | 4.456
C-H: C#CC1[C]=C1C(F)(F)F + hydrogen atom, [H] | 4.798
C-F: C#CC1C=C1[C](F)F + fluorine atom, [F] | 4.908
C-C: [C]#C + FC(F)(F)C1=C[CH]1 | 5.473
C-H: [C]#CC1C=C1C(F)(F)F + hydrogen atom, [H] | 5.756